Geometry and vibrations, calculated (gas phase, Å, at the energy minimum):

Cl[C@H]1Cc2cn[nH]c2[C@H]1OCc1ncc2ccccc2n1, C15H13ClN4O:

Harmonic vibrations (cm^-1): 23, 34, 48, 80, 98, 116, 133, 173, 196, 220, 262, 283, 319, 351, 383, 414, 423, 436, 472, 482, 505, 527, 573, 612, 635, 640, 688, 711, 717, 747, 760, 783, 796, 799, 841, 852, 871, 886, 898, 929, 955, 960, 970, 987, 991, 1009, 1014, 1034, 1052, 1078, 1100, 1124, 1146, 1158, 1168, 1182, 1222, 1225, 1245, 1261, 1267, 1275, 1307, 1309, 1335, 1336, 1344, 1369, 1381, 1393, 1405, 1414, 1444, 1456, 1493, 1500, 1502, 1530, 1549, 1604, 1609, 1627, 1667, 3036, 3055, 3066, 3099, 3121, 3136, 3149, 3183, 3192, 3204, 3213, 3256, 3604
Zero-point energy: 694 kJ/mol
Entropy at 298.15 K (vibrations below 60 cm^-1 counted as 60): 540.4 J/(mol K)
Rotational constants (GHz): 0.498, 0.185, 0.151

34
Cl[C@H]1Cc2cn[nH]c2[C@H]1OCc1ncc2ccccc2n1
H 2.383 0.014 0.253
H -2.266 -0.921 -4.633
C 0.945 -0.688 -1.154
C 0.885 0.393 3.424
C 0.850 -0.971 4.049
N 0.664 1.554 1.574
N 0.617 -1.764 -1.925
C -0.537 0.722 -2.181
C 1.978 -0.942 -0.086
C -2.520 1.139 -4.110
H -2.555 3.168 -3.373
H -1.020 -1.591 3.182
C 0.039 -1.734 2.979
N 1.007 2.456 2.514
H 0.357 -1.023 5.017
C -1.956 -0.105 -3.994
C -0.954 -0.328 -3.024
H 1.405 2.278 4.551
H 2.775 -1.557 -0.495
H -0.544 -1.169 0.946
H -3.288 1.322 -4.848
N 0.424 0.518 -1.232
H -0.583 -2.422 -3.448
C 1.137 1.759 3.647
O 1.453 -1.681 1.004
C 0.323 -1.075 1.606
H -0.800 2.796 -1.669
C -0.312 -1.573 -2.829
H 1.847 -1.400 4.147
C -1.129 1.997 -2.317
C 0.584 0.313 2.089
C -2.101 2.193 -3.266
H 0.581 1.807 0.602
Cl 0.310 -3.487 2.998

Cl[C@H]1Cc2cn[nH]c2[C@@H]1OCc1ncc2ccccc2n1, C15H13ClN4O:

Harmonic vibrations (cm^-1): 23, 28, 49, 61, 88, 112, 156, 173, 194, 212, 276, 293, 314, 341, 389, 413, 434, 442, 473, 497, 514, 527, 582, 612, 635, 642, 689, 708, 728, 745, 756, 764, 789, 799, 841, 848, 870, 886, 898, 937, 959, 963, 971, 987, 990, 992, 1009, 1033, 1041, 1073, 1099, 1121, 1134, 1148, 1159, 1186, 1222, 1228, 1232, 1261, 1267, 1276, 1302, 1307, 1316, 1335, 1349, 1366, 1370, 1397, 1405, 1414, 1444, 1459, 1493, 1493, 1500, 1530, 1552, 1609, 1613, 1627, 1667, 3051, 3056, 3058, 3118, 3134, 3141, 3151, 3183, 3193, 3204, 3213, 3255, 3607
Zero-point energy: 694 kJ/mol
Entropy at 298.15 K (vibrations below 60 cm^-1 counted as 60): 541.9 J/(mol K)
Rotational constants (GHz): 0.495, 0.182, 0.167

34
Cl[C@H]1Cc2cn[nH]c2[C@@H]1OCc1ncc2ccccc2n1
H -4.374 -2.538 -3.185
N -0.334 1.535 1.685
H 3.074 3.968 0.751
C 0.533 3.278 2.563
C -3.056 -1.058 -0.430
C 2.853 2.957 1.085
C -1.369 -2.347 -1.626
H 3.626 2.658 1.795
N -0.797 -1.141 0.385
C 0.880 1.662 1.119
H 0.577 4.143 3.202
H 0.320 -3.407 -2.476
H -2.050 -3.355 -3.410
H -5.001 -1.081 -1.287
C 1.478 2.771 1.652
H 1.217 0.670 -0.795
C -0.019 -2.764 -1.670
C -2.338 -2.717 -2.585
C -3.625 -2.262 -2.457
N -0.566 2.518 2.578
C 0.425 -1.601 0.231
N 0.867 -2.413 -0.772
Cl 2.446 2.875 -1.618
H -3.318 -0.422 0.404
H 0.974 -0.758 2.108
H -0.992 0.785 1.542
C -3.982 -1.429 -1.372
C 1.471 -1.166 1.226
C 2.837 1.979 -0.116
H 3.786 1.486 -0.292
H 2.082 -2.020 1.506
C 1.728 0.930 0.134
O 2.371 -0.221 0.672
C -1.725 -1.515 -0.545

C=CC[C@H]1NC(=O)[C@H]1c1ccc(C)cc1, C13H15NO:

Harmonic vibrations (cm^-1): 10, 32, 40, 54, 80, 87, 126, 142, 214, 252, 312, 355, 379, 392, 413, 428, 434, 487, 520, 581, 636, 650, 676, 724, 775, 786, 825, 845, 858, 885, 934, 943, 950, 967, 988, 997, 1005, 1010, 1025, 1043, 1065, 1096, 1130, 1134, 1180, 1199, 1208, 1222, 1244, 1251, 1273, 1315, 1320, 1334, 1337, 1353, 1387, 1411, 1418, 1442, 1458, 1480, 1496, 1501, 1558, 1620, 1666, 1692, 1844, 3035, 3039, 3048, 3081, 3092, 3106, 3128, 3138, 3146, 3161, 3174, 3180, 3196, 3236, 3622
Zero-point energy: 657 kJ/mol
Entropy at 298.15 K (vibrations below 60 cm^-1 counted as 60): 511.9 J/(mol K)
Rotational constants (GHz): 0.907, 0.380, 0.318

30
C=CC[C@H]1NC(=O)[C@H]1c1ccc(C)cc1
H 2.760 0.314 -0.430
H 1.646 2.158 2.630
H -1.141 -3.256 0.644
C -1.987 -3.545 -1.929
C -0.579 3.300 0.853
C 0.566 -0.740 -1.712
H -2.646 -3.919 -1.147
C 0.886 -0.726 -0.352
H 0.515 -1.670 1.537
H -2.601 -3.090 -2.705
H -1.476 -4.400 -2.371
C -1.344 3.444 1.934
C -0.667 -2.548 -0.024
H -0.604 -1.627 -3.270
C -0.182 1.979 0.274
H 1.048 -0.038 -2.381
H -0.185 4.185 0.362
C 0.263 -1.646 0.486
H -0.425 1.940 -0.791
H 1.876 2.518 -0.095
O 2.623 -0.518 2.451
C 2.177 0.286 1.674
H -0.728 1.171 0.765
H -1.754 2.583 2.446
H -1.591 4.420 2.325
C -0.999 -2.557 -1.376
C -0.365 -1.638 -2.214
C 1.310 1.747 0.432
N 1.753 1.576 1.816
C 1.849 0.297 0.168

C=CC[C@H]1NC(=O)[C@@H]1c1ccc(C)cc1, C13H15NO:

Harmonic vibrations (cm^-1): 18, 24, 41, 55, 72, 88, 117, 163, 179, 252, 303, 337, 379, 399, 413, 432, 439, 490, 526, 560, 646, 653, 664, 729, 739, 799, 826, 851, 877, 886, 938, 944, 952, 968, 984, 1005, 1008, 1025, 1035, 1044, 1065, 1084, 1129, 1137, 1184, 1188, 1205, 1220, 1241, 1249, 1262, 1305, 1318, 1333, 1337, 1365, 1382, 1413, 1418, 1448, 1457, 1483, 1497, 1502, 1557, 1624, 1666, 1692, 1853, 3029, 3039, 3053, 3083, 3086, 3106, 3128, 3141, 3149, 3162, 3168, 3180, 3184, 3237, 3618
Zero-point energy: 657 kJ/mol
Entropy at 298.15 K (vibrations below 60 cm^-1 counted as 60): 514.4 J/(mol K)
Rotational constants (GHz): 1.319, 0.286, 0.264

30
C=CC[C@H]1NC(=O)[C@@H]1c1ccc(C)cc1
H 0.634 0.967 1.257
C -2.057 0.949 0.308
H -0.743 1.193 -1.429
N -1.388 1.654 1.272
H 0.038 -5.505 -1.190
H 0.081 -3.581 1.205
C 0.087 -2.926 0.343
H 0.481 5.453 2.537
C -0.068 1.540 0.647
H -0.163 3.373 -0.451
C 0.492 -2.564 -1.985
C -0.318 -1.607 0.482
H 1.445 2.645 -0.366
C 0.863 3.729 1.383
C -0.319 -0.742 -0.615
H 0.092 -0.586 -2.711
H -0.550 5.247 1.018
C 0.498 -3.428 -0.894
C -0.742 0.684 -0.465
H -0.646 -1.246 1.450
H 0.809 -2.928 -2.955
C 0.089 -1.240 -1.849
H 1.643 3.376 2.050
H 1.430 -5.218 -0.154
O -3.213 0.664 0.156
H 1.566 -4.998 -1.900
C 0.909 -4.865 -1.043
C 0.541 2.860 0.208
H -1.722 2.232 2.026
C 0.230 4.867 1.665

C#CC/C(CC)=N/O, C6H9NO:

Harmonic vibrations (cm^-1): 57, 104, 128, 208, 228, 302, 317, 332, 353, 408, 456, 598, 646, 656, 662, 798, 808, 926, 942, 998, 1009, 1094, 1104, 1217, 1262, 1299, 1329, 1366, 1410, 1415, 1467, 1490, 1508, 1518, 1712, 2178, 3038, 3052, 3056, 3105, 3109, 3129, 3145, 3464, 3847
Zero-point energy: 366 kJ/mol
Entropy at 298.15 K (vibrations below 60 cm^-1 counted as 60): 388.8 J/(mol K)
Rotational constants (GHz): 3.253, 1.409, 1.109

17
C#CC/C(CC)=N/O
H -1.304 1.113 -0.202
H 1.754 1.270 -3.248
O -0.173 -1.354 2.286
H 0.948 0.945 1.864
H 0.120 2.423 1.368
H 0.061 -2.168 2.735
N -0.093 -1.736 0.934
H -1.477 0.518 1.451
C 0.431 1.433 1.041
C 0.458 -0.172 -2.076
C -0.786 0.609 0.614
C -0.404 -0.767 0.160
H -1.399 -1.045 -1.698
C -0.379 -1.096 -1.309
H 1.126 1.547 0.211
H -0.026 -2.118 -1.435
C 1.144 0.599 -2.697

C#CC/C(CC)=N\O, C6H9NO:

Harmonic vibrations (cm^-1): 43, 102, 144, 181, 218, 267, 321, 357, 375, 426, 504, 555, 614, 646, 658, 776, 800, 925, 948, 997, 1000, 1086, 1108, 1233, 1266, 1304, 1319, 1356, 1408, 1415, 1457, 1486, 1509, 1515, 1703, 2181, 3044, 3047, 3059, 3096, 3110, 3125, 3130, 3463, 3849
Zero-point energy: 366 kJ/mol
Entropy at 298.15 K (vibrations below 60 cm^-1 counted as 60): 389.9 J/(mol K)
Rotational constants (GHz): 2.716, 1.542, 1.071

17
C#CC/C(CC)=N\O
C -0.814 -0.003 0.258
H -0.394 -1.587 1.575
H 0.260 -2.361 -0.709
H -1.020 2.019 -0.359
C 1.030 1.579 -0.320
C -0.354 1.181 -0.562
H 3.170 2.224 0.051
C 0.163 -0.929 0.911
C 0.940 -1.746 -0.121
C 2.168 1.920 -0.122
H 1.494 -1.099 -0.800
H -3.746 0.287 -0.122
H 1.654 -2.402 0.372
H -0.490 0.946 -1.620
H 0.859 -0.344 1.514
N -2.052 -0.295 0.382
O -2.866 0.611 -0.327